Bonds broken and formed, calculated (isolated molecules, 298.15 K, bond dissociation enthalpies in kcal/mol, ±0.6 kcal/mol)

CS(=O)(=O)c1cscc1S(C)(=O)=O + chlorine (ClCl) → CS(=O)(=O)c1csc(Cl)c1S(C)(=O)=O + hydrogen chloride (Cl): ΔH -20.1 kcal/mol
  broken: C-H in CS(=O)(=O)c1cscc1S(C)(=O)=O 120.2, Cl-Cl in chlorine (ClCl) 57.8
  formed: C-Cl in CS(=O)(=O)c1csc(Cl)c1S(C)(=O)=O 95.1, H-Cl in hydrogen chloride (Cl) 103.0

C=CCN=CCC#N + ammonia (N) → N#CCN + C=CCN=C: ΔH 14.3 kcal/mol
  broken: C-C in C=CCN=CCC#N 82.0, N-H in ammonia (N) 107.2
  formed: C-N in N#CCN 77.8, C-H in C=CCN=C 97.1

COC(=O)c1cc(C2CC2)n[nH]1 + chloromethane (CCl) → COC(=O)c1cc(C)n[nH]1 + chlorocyclopropane (ClC1CC1): ΔH 1.3 kcal/mol
  broken: C-C in COC(=O)c1cc(C2CC2)n[nH]1 119.3, C-Cl in chloromethane (CCl) 83.6
  formed: C-C in COC(=O)c1cc(C)n[nH]1 109.9, C-Cl in chlorocyclopropane (ClC1CC1) 91.7

C#Cc1cccc(C(=O)CCN)c1 + methane (C) → C#Cc1cccc(C(C)=O)c1 + ethylamine (CCN): ΔH 3.9 kcal/mol
  broken: C-C in C#Cc1cccc(C(=O)CCN)c1 86.3, C-H in methane (C) 104.7
  formed: C-C in C#Cc1cccc(C(C)=O)c1 85.4, C-H in ethylamine (CCN) 101.7

C=C(O)CCc1ccccc1 + hydrogen ([H][H]) → vinyl alcohol (C=CO) + ethylbenzene (CCc1ccccc1): ΔH -4.5 kcal/mol
  broken: C-C in C=C(O)CCc1ccccc1 102.6, H-H in hydrogen ([H][H]) 104.1
  formed: C-H in vinyl alcohol (C=CO) 109.4, C-H in ethylbenzene (CCc1ccccc1) 101.8